# Weakest bonds, computed (isolated molecules, 298.15 K, ±0.5 kcal/mol)

molecule	weakest bond	bond dissociation enthalpy (kcal/mol)
CS(=O)(=O)C1CCN([N+](=O)[O-])C1	N-N	44.9
CCCOOC(C)=O	O-O	36.2
C#CCCO[N+](=O)[O-]	N-O	40.5
CN(C)CC(=O)CN[N+](=O)[O-]	N-N	51.0
C=CC=CN[N+](=O)[O-]	N-N	27.6
CC(C)CCCCO[N+](=O)[O-]	N-O	41.8
CC(=O)NCCO[N+](=O)[O-]	N-O	40.8